Bond dissociation enthalpy by substituent (calculated, gas phase, 298.15 K, ±0.5 kcal/mol):

substituent	molecule	product	bond dissociation enthalpy (kcal/mol)
2-furyl	CC(=O)OC(=O)Cc1ccco1	CC(=O)OC(=O)[CH]c1ccco1 + [H]	80.3
2-thienyl	CC(=O)OC(=O)Cc1cccs1	CC(=O)OC(=O)[CH]c1cccs1 + [H]	81.3
4-aminophenyl	CC(=O)OC(=O)Cc1ccc(N)cc1	CC(=O)OC(=O)[CH]c1ccc(N)cc1 + [H]	82.6
hydroxy	CC(=O)OC(=O)CO	CC(=O)OC(=O)[CH]O + [H]	83.2
4-methoxyphenyl	COc1ccc(CC(=O)OC(C)=O)cc1	COc1ccc([CH]C(=O)OC(C)=O)cc1 + [H]	83.5
mercapto	CC(=O)OC(=O)CS	CC(=O)OC(=O)[CH]S + [H]	84.1
methylthio	CSCC(=O)OC(C)=O	CS[CH]C(=O)OC(C)=O + [H]	85.4
4-pyridyl	CC(=O)OC(=O)Cc1ccncc1	CC(=O)OC(=O)[CH]c1ccncc1 + [H]	86.7
phenoxy	CC(=O)OC(=O)COc1ccccc1	CC(=O)OC(=O)[CH]Oc1ccccc1 + [H]	88.0
formyl	CC(=O)OC(=O)CC=O	CC(=O)OC(=O)[CH]C=O + [H]	92.3
ethyl	CCCC(=O)OC(C)=O	CC[CH]C(=O)OC(C)=O + [H]	93.1
dihydroxyboryl	CC(=O)OC(=O)CB(O)O	CC(=O)OC(=O)[CH]B(O)O + [H]	93.4
tert-butyl	CC(=O)OC(=O)CC(C)(C)C	CC(=O)OC(=O)[CH]C(C)(C)C + [H]	93.8
propargyl	C#CCCC(=O)OC(C)=O	C#CC[CH]C(=O)OC(C)=O + [H]	94.1
methoxymethyl	COCCC(=O)OC(C)=O	COC[CH]C(=O)OC(C)=O + [H]	94.9
fluoromethyl	CC(=O)OC(=O)CCF	CC(=O)OC(=O)[CH]CF + [H]	95.0
hydroxymethyl	CC(=O)OC(=O)CCO	CC(=O)OC(=O)[CH]CO + [H]	95.8
2-hydroxyethyl	CC(=O)OC(=O)CCCO	CC(=O)OC(=O)[CH]CCO + [H]	95.8
methylsulfinyl	CC(=O)OC(=O)CS(C)=O	CC(=O)OC(=O)[CH]S(C)=O + [H]	96.7
difluoromethyl	CC(=O)OC(=O)CC(F)F	CC(=O)OC(=O)[CH]C(F)F + [H]	98.6

substituent	molecule	product	bond dissociation enthalpy (kcal/mol)
methoxycarbonyl	COC(=O)CNc1cccc(C=O)c1	COC(=O)CNc1c[c]cc(C=O)c1 + [H]	112.2
aminomethyl	NCCNc1cccc(C=O)c1	NCCNc1c[c]cc(C=O)c1 + [H]	112.3
isopropyl	CC(C)CNc1cccc(C=O)c1	CC(C)CNc1c[c]cc(C=O)c1 + [H]	112.4
tert-butyl	CC(C)(C)CNc1cccc(C=O)c1	CC(C)(C)CNc1c[c]cc(C=O)c1 + [H]	112.6
phenyl	O=Cc1cccc(NCc2ccccc2)c1	O=Cc1c[c]cc(NCc2ccccc2)c1 + [H]	112.7
ethyl	CCCNc1cccc(C=O)c1	CCCNc1c[c]cc(C=O)c1 + [H]	112.7
benzyl	O=Cc1cccc(NCCc2ccccc2)c1	O=Cc1c[c]cc(NCCc2ccccc2)c1 + [H]	112.7
formyl	O=CCNc1cccc(C=O)c1	O=CCNc1c[c]cc(C=O)c1 + [H]	112.7
H	CNc1cccc(C=O)c1	CNc1c[c]cc(C=O)c1 + [H]	112.7
methylthio	CSCNc1cccc(C=O)c1	CSCNc1c[c]cc(C=O)c1 + [H]	112.8
ethynyl	C#CCNc1cccc(C=O)c1	C#CCNc1c[c]cc(C=O)c1 + [H]	112.8
acetamido	CC(=O)NCNc1cccc(C=O)c1	CC(=O)NCNc1c[c]cc(C=O)c1 + [H]	112.9
carboxy	O=Cc1cccc(NCC(=O)O)c1	O=Cc1c[c]cc(NCC(=O)O)c1 + [H]	112.9
fluoro	O=Cc1cccc(NCF)c1	O=Cc1c[c]cc(NCF)c1 + [H]	113.0
carbamoyl	NC(=O)CNc1cccc(C=O)c1	NC(=O)CNc1c[c]cc(C=O)c1 + [H]	113.0
chloro	O=Cc1cccc(NCCl)c1	O=Cc1c[c]cc(NCCl)c1 + [H]	113.0
bromo	O=Cc1cccc(NCBr)c1	O=Cc1c[c]cc(NCBr)c1 + [H]	113.1
cyano	N#CCNc1cccc(C=O)c1	N#CCNc1c[c]cc(C=O)c1 + [H]	113.1
methylsulfonyl	CS(=O)(=O)CNc1cccc(C=O)c1	CS(=O)(=O)CNc1c[c]cc(C=O)c1 + [H]	113.1
nitro	O=Cc1cccc(NC[N+](=O)[O-])c1	O=Cc1c[c]cc(NC[N+](=O)[O-])c1 + [H]	113.2